# Conformers (calculated, gas phase, atoms numbered as in the SMILES, hydrogens last, machine-learned potential, ±0.1 kcal/mol)

## C=C[C@H](C#CC)OC/C=C\c1cccs1

{"conformer": "1", "shape": "C1-C2-C3-C4 -4°; C2-C3-O7-C8 66°; C3-O7-C8-C9 180°; O7-C8-C9-C10 158°; C9-C10-C11-C12 21°", "relative_energy_kcal_per_mol": 0.00}
{"conformer": "2", "shape": "C1-C2-C3-C4 -1°; C2-C3-O7-C8 67°; C3-O7-C8-C9 179°; O7-C8-C9-C10 -156°; C9-C10-C11-C12 -24°", "relative_energy_kcal_per_mol": 0.01}
{"conformer": "3", "shape": "C1-C2-C3-C4 -3°; C2-C3-O7-C8 68°; C3-O7-C8-C9 -178°; O7-C8-C9-C10 -158°; C9-C10-C11-C12 -21°", "relative_energy_kcal_per_mol": 0.03}
{"conformer": "4", "shape": "C1-C2-C3-C4 0°; C2-C3-O7-C8 68°; C3-O7-C8-C9 143°; O7-C8-C9-C10 -129°; C9-C10-C11-C12 -37°", "relative_energy_kcal_per_mol": 0.32}
{"conformer": "5", "shape": "C1-C2-C3-C4 127°; C2-C3-O7-C8 -172°; C3-O7-C8-C9 -179°; O7-C8-C9-C10 -157°; C9-C10-C11-C12 -23°", "relative_energy_kcal_per_mol": 0.38}

## C=C[C@H](C#N)OC/C=C/CC#N

{"conformer": "1", "shape": "C1-C2-C3-C4 -117°; C2-C3-O6-C7 176°; C3-O6-C7-C8 59°; O6-C7-C8-C9 -118°; C8-C9-C10-C11 -3°", "relative_energy_kcal_per_mol": 0.00}
{"conformer": "2", "shape": "C1-C2-C3-C4 -1°; C2-C3-O6-C7 -174°; C3-O6-C7-C8 69°; O6-C7-C8-C9 -118°; C8-C9-C10-C11 -118°", "relative_energy_kcal_per_mol": 0.77}
{"conformer": "3", "shape": "C1-C2-C3-C4 -116°; C2-C3-O6-C7 -167°; C3-O6-C7-C8 81°; O6-C7-C8-C9 9°; C8-C9-C10-C11 0°", "relative_energy_kcal_per_mol": 1.03}
{"conformer": "4", "shape": "C1-C2-C3-C4 0°; C2-C3-O6-C7 -156°; C3-O6-C7-C8 -69°; O6-C7-C8-C9 119°; C8-C9-C10-C11 -126°", "relative_energy_kcal_per_mol": 1.24}
{"conformer": "5", "shape": "C1-C2-C3-C4 -1°; C2-C3-O6-C7 66°; C3-O6-C7-C8 -177°; O6-C7-C8-C9 2°; C8-C9-C10-C11 124°", "relative_energy_kcal_per_mol": 1.40}

## C=C[C@H](C#N)OC/C=C/F

{"conformer": "1", "shape": "C1-C2-C3-C4 124°; C2-C3-O6-C7 179°; C3-O6-C7-C8 62°; O6-C7-C8-C9 -116°", "relative_energy_kcal_per_mol": 0.00}
{"conformer": "2", "shape": "C1-C2-C3-C4 0°; C2-C3-O6-C7 66°; C3-O6-C7-C8 -172°; O6-C7-C8-C9 -116°", "relative_energy_kcal_per_mol": 0.54}
{"conformer": "3", "shape": "C1-C2-C3-C4 -1°; C2-C3-O6-C7 64°; C3-O6-C7-C8 176°; O6-C7-C8-C9 117°", "relative_energy_kcal_per_mol": 0.57}
{"conformer": "4", "shape": "C1-C2-C3-C4 -4°; C2-C3-O6-C7 -170°; C3-O6-C7-C8 -179°; O6-C7-C8-C9 -115°", "relative_energy_kcal_per_mol": 0.71}

## C=C[C@H](C#N)OC/C=C\F

{"conformer": "1", "shape": "C1-C2-C3-C4 0°; C2-C3-O6-C7 63°; C3-O6-C7-C8 176°; O6-C7-C8-C9 125°", "relative_energy_kcal_per_mol": 0.00}
{"conformer": "2", "shape": "C1-C2-C3-C4 -3°; C2-C3-O6-C7 -170°; C3-O6-C7-C8 -180°; O6-C7-C8-C9 -122°", "relative_energy_kcal_per_mol": 0.04}
{"conformer": "3", "shape": "C1-C2-C3-C4 127°; C2-C3-O6-C7 -169°; C3-O6-C7-C8 73°; O6-C7-C8-C9 -114°", "relative_energy_kcal_per_mol": 0.18}
{"conformer": "4", "shape": "C1-C2-C3-C4 -1°; C2-C3-O6-C7 66°; C3-O6-C7-C8 -174°; O6-C7-C8-C9 -125°", "relative_energy_kcal_per_mol": 0.47}
{"conformer": "5", "shape": "C1-C2-C3-C4 -116°; C2-C3-O6-C7 -174°; C3-O6-C7-C8 -179°; O6-C7-C8-C9 -120°", "relative_energy_kcal_per_mol": 0.62}